Tautomers (calculated, gas phase, 298.15 K, ±2 kJ/mol)

| tautomer A | tautomer B | ΔH (A to B) (kJ/mol) | ΔG (A to B) (kJ/mol) |
| --- | --- | --- | --- |
| S=C1CNc2cc(Br)ccc21 | Sc1c[nH]c2cc(Br)ccc12 | -37.4 | -39.0 |
| SC1=c2ccc(Br)cc2=NC1 | Sc1c[nH]c2cc(Br)ccc12 | -104.4 | -102.6 |
| N=c1[nH]cccc1-c1ccc(N)cc1 | Nc1ccc(-c2cccnc2N)cc1 | -58.6 | -58.1 |